## Calculated reaction thermochemistry (isolated molecules, 298.15 K, from a machine-learned potential, ±2 kJ/mol)

reaction	type	reaction enthalpy (kJ/mol)
CCCC=S + C (methane) ⇌ C=S + CCCC (butane)	exchange of groups with methane	35
CCCC=S + ClCl (chlorine) ⇌ CCC(Cl)C=S + Cl (hydrogen chloride)	chlorination of a saturated carbon	-124
CN(C)CC=S + C (methane) ⇌ C=S + CCN(C)C	exchange of groups with methane	33
CN(C)CC=S + ClCl (chlorine) ⇌ CN(CCl)CC=S + Cl (hydrogen chloride)	chlorination of a saturated carbon	-141